Calculated positions (Å), relaxed molecules. Atoms in no particular order

atom x y z
H1 2.120 -0.487 -1.582
H2 2.943 -0.379 0.596
Cl3 2.911 -0.498 3.484
O4 1.201 -1.350 0.043
C5 2.011 -1.403 2.242
C6 1.937 -0.582 0.978
H7 -1.152 2.322 -0.330
H8 -1.476 2.029 -2.031
C9 1.125 -0.743 -1.215
H10 -5.271 1.353 -0.279
C11 -0.967 0.274 -0.916
H12 2.532 -2.340 2.073
C13 -1.631 1.634 -1.027
H14 -1.409 -0.428 -1.631
H15 1.018 -1.602 2.634
H16 0.644 -1.478 -1.862
O17 0.409 0.456 -1.206
H18 -1.098 -0.135 0.087
C19 -4.235 1.437 -0.494
C20 -3.059 1.548 -0.739
H21 1.447 0.373 1.174

SMILES: C#CCCOCOCCCl

atom x y z
H1 0.653 2.592 3.681
C2 1.871 1.821 0.106
C3 0.566 1.224 2.032
H4 -1.712 -3.531 -4.003
H5 -1.570 0.237 0.172
C6 -0.868 0.008 -0.630
H7 -2.860 -2.012 -0.099
H8 -0.003 -2.215 0.421
H9 -3.255 -3.892 -1.908
H10 -0.777 0.894 -1.259
H11 1.251 -1.667 1.310
C12 1.000 0.936 0.739
C13 -1.394 -1.150 -1.416
H14 2.197 4.155 2.541
S15 -0.760 -1.535 -2.970
C16 0.994 2.379 2.677
C17 0.501 -0.285 0.006
C18 1.861 3.259 2.038
C19 -2.549 -3.084 -2.017
C20 2.299 2.978 0.748
H21 2.977 3.652 0.245
C22 -1.758 -2.921 -3.117
N23 0.352 -1.410 0.924
H24 2.219 1.600 -0.896
H25 -0.100 0.531 2.528
C26 -2.338 -2.069 -1.042
H27 1.204 -0.495 -0.811

SMILES: N[C@@H](Cc1cccs1)c1ccccc1

atom x y z
C1 0.165 1.846 -0.423
H2 1.442 -0.267 2.086
C3 0.599 -1.749 -0.168
O4 0.849 0.604 -0.388
H5 0.132 -2.594 0.323
H6 -1.532 -1.156 2.405
H7 -1.890 1.064 -3.132
H8 1.983 -1.103 -1.608
C9 1.509 -1.941 -1.119
H10 -0.276 -1.074 3.742
H11 -1.484 2.813 -1.498
C12 -1.116 0.951 -2.386
C13 -0.888 1.907 -1.488
C14 0.397 -0.282 1.798
H15 -0.929 -0.300 0.148
H16 -0.276 2.070 0.552
O17 -0.422 0.652 2.509
C18 -0.596 -0.744 2.763
H19 -0.531 0.042 -2.395
H20 0.926 2.603 -0.616
C21 0.151 -0.402 0.316
H22 1.792 -2.940 -1.419

SMILES: C=CCO[C@@H](C=C)[C@@H]1CO1

atom x y z
H1 -1.470 -1.449 -0.093
C2 -0.574 -0.835 -0.152
O3 -0.320 -2.472 -2.075
C4 1.331 1.428 1.810
H5 1.063 1.011 2.771
C6 -0.669 0.389 0.737
N7 -0.306 -1.328 -2.458
C8 0.581 1.215 0.730
H9 -1.523 0.987 0.415
H10 0.872 1.647 -0.220
H11 -0.876 0.041 1.750
O12 -0.442 -0.323 -1.495
H13 2.228 2.027 1.762
H14 0.297 -1.440 0.088
O15 -0.192 -0.898 -3.570

SMILES: C=CCCO[N+](=O)[O-]

atom x y z
H1 -1.713 0.169 -2.284
C2 -1.559 -0.069 -1.231
H3 0.361 1.859 2.942
C4 -0.602 2.042 2.474
F5 2.592 0.126 -0.297
C6 -0.163 0.375 -0.768
H7 0.139 1.301 -1.247
H8 -0.889 3.081 2.577
C9 1.977 -1.076 -0.493
O10 -0.079 -3.144 -0.885
H11 0.875 -0.753 -2.263
H12 -1.347 1.388 2.918
C13 -0.322 -1.986 -1.025
O14 -1.586 -1.492 -1.065
C15 0.657 -0.835 -1.195
O16 -0.515 1.805 1.060
F17 2.782 -1.806 -1.298
H18 -2.367 0.352 -0.641
O19 0.051 -0.318 1.526
H20 1.886 -1.578 0.464
C21 -0.172 0.558 0.730

SMILES: COC(=O)[C@@H]1COC(=O)[C@@H]1C(F)F

atom x y z
C1 -0.195 -0.128 0.151
C2 -0.509 0.614 1.212
Cl3 -1.701 0.100 2.335
N4 1.016 -0.409 -1.706
H5 -0.676 -1.077 -0.047
N6 0.791 0.335 -0.743
H7 -0.042 1.561 1.426
N8 1.316 -0.995 -2.627

SMILES: [N-]=[N+]=N/C=C/Cl